Calculated positions (pm), a molecule relaxed and distorted. Atoms in the order of the SMILES, hydrogens last

O=C(CC1CC1)/N=C\C(F)F:

Relaxed:
20
positions
O -89.1 176.2 38.6
C -51.2 108.4 -53.7
C 87.5 51.8 -68.4
C 165.1 55.1 59.9
C 278.1 -41.9 78.6
C 150.2 -58.8 156.3
N -134.1 85.7 -166.6
C -238.6 15.4 -155.5
C -281.4 -55.4 -28.6
F -381.6 -141.2 -58.6
F -177.6 -128.0 20.4
H 79.1 -50.2 -106.5
H 136.9 109.5 -147.2
H 177.4 153.3 103.2
H 297.8 -111.8 -1.3
H 365.5 -8.1 131.9
H 84.3 -139.4 127.6
H 151.4 -36.4 261.7
H -304.7 3.2 -240.8
H -315.1 12.7 49.3

1181 zJ higher:
20
positions
O -97.2 175.5 43.6
C -33.6 111.7 -43.5
C 100.6 52.9 -51.6
C 170.3 59.9 62.1
C 274.4 -37.3 84.3
C 170.4 -47.3 168.8
N -150.8 92.2 -160.3
C -238.3 13.1 -152.0
C -268.9 -50.6 -23.3
F -383.9 -152.6 -44.5
F -167.7 -144.3 28.3
H 87.0 -58.4 -106.7
H 151.9 110.6 -151.5
H 179.4 139.2 98.3
H 299.0 -108.0 -4.7
H 359.5 7.3 134.6
H 98.8 -140.4 119.9
H 140.2 -34.5 269.0
H -290.4 -11.6 -254.1
H -329.7 32.2 60.0